**Acidities (calculated, isolated molecules, 298.15 K, from a machine-learned potential, ±0.03 eV)**

**CCc1nc(C=O)c[nH]1**

ion formed: atom | deprotonation enthalpy (eV)
CCc1nc(C=O)c[n-]1: N | 14.537

**O=C(CCc1ccccn1)c1nccc2ccccc12**

O=C([CH-]Cc1ccccn1)c1nccc2ccccc12: C | 15.293